**Calculated bond dissociation enthalpies of BrCC(Br)C1CC1 (isolated molecules, 298.15 K, machine-learned potential, ±0.019 eV)**

bond,radicals formed,bond dissociation enthalpy (eV)
C-Br,BrC[CH]C1CC1 + bromine atom ([Br]),2.828
C-Br,bromine atom ([Br]) + [CH2]C(Br)C1CC1,2.974
C-C,[CH2]Br + Br[CH]C1CC1,3.769
C-H,BrC[C](Br)C1CC1 + hydrogen atom ([H]),4.024
C-C,Br[CH]CBr + [CH]1CC1,4.214
C-H,Br[CH]C(Br)C1CC1 + hydrogen atom ([H]),4.229
C-H,BrCC(Br)[C]1CC1 + hydrogen atom ([H]),4.525
C-H,BrCC(Br)C1[CH]C1 + hydrogen atom ([H]),4.727